Calculated positions (Å), relaxed molecules. Atoms in no particular order

30
C11H18Si
H -0.820 2.499 1.388
H 2.094 -0.889 0.136
C -0.642 1.746 0.629
H -0.801 3.709 -1.380
H 0.795 1.403 -2.502
C -1.067 -2.533 1.982
C 0.071 -3.309 -0.749
C -1.315 0.594 0.667
C 0.280 1.121 -1.591
H 2.146 -2.041 1.473
H 2.033 4.282 -0.360
H -0.554 -3.373 2.452
H -2.076 -0.946 -0.598
H 0.875 5.469 -1.178
C 1.545 -1.263 1.001
H 0.586 -4.159 -0.299
C -0.395 -0.030 -1.541
Si -0.123 -1.923 0.490
H -2.069 -2.869 1.707
H -0.899 -3.659 -1.104
C 1.069 4.470 -0.815
C 0.365 2.090 -0.439
C -1.109 -0.511 -0.319
H 0.651 -2.989 -1.615
H -1.170 -1.747 2.732
H -2.027 0.424 1.466
C 0.160 3.502 -0.922
H -0.412 -0.671 -2.414
H 1.434 -0.443 1.710
H 1.373 2.043 -0.007

Bonds of each atom but hydrogen, with their lengths:
C3: H1 1.084, C8 1.335, C22 1.508
C6: H12 1.091, Si18 1.868, H19 1.092, H25 1.091
C7: H16 1.091, Si18 1.869, H20 1.091, H24 1.090
C8: C3 1.335, C23 1.495, H26 1.084
C9: H5 1.084, C17 1.335, C22 1.508
C15: H2 1.091, H10 1.091, Si18 1.865, H29 1.090
C17: C9 1.335, C23 1.495, H28 1.083
Si18: C6 1.868, C7 1.869, C15 1.865, C23 1.903
C21: H11 1.082, H14 1.080, C27 1.332
C22: C3 1.508, C9 1.508, C27 1.506, H30 1.098
C23: C8 1.495, H13 1.096, C17 1.495, Si18 1.903
C27: H4 1.084, C21 1.332, C22 1.506

Double bonds: C3=C8, C9=C17, C21=C27

SMILES: C=C[C@@H]1C=C[C@@H]([Si](C)(C)C)C=C1

Atoms in the order of the SMILES: C21, C27, C22, C9, C17, C23, Si18, C7, C6, C15, C8, C3

27
C9H14O4
C 2.437 5.026 -0.715
O 1.291 3.002 -0.446
C 0.240 0.934 -0.302
H -1.418 -1.569 -1.836
H 1.509 -2.430 -1.504
H 0.600 -1.486 0.490
O 0.762 4.671 0.979
H -0.202 2.592 0.979
H -3.091 -3.940 1.393
C 1.406 4.258 0.053
C 0.369 2.170 0.168
O -0.707 0.102 0.216
C 0.558 -2.269 -1.995
O -1.154 -3.359 0.944
H -2.011 -3.743 2.791
H 2.507 6.031 -0.317
H 2.162 5.055 -1.767
H 3.399 4.523 -0.639
H -1.797 -5.123 1.688
C -0.466 -1.725 -1.342
C -2.065 -4.073 1.748
C -0.397 -1.290 0.086
C -1.430 -1.983 0.952
H -2.433 -1.779 0.556
H 0.837 0.561 -1.124
H 0.470 -2.581 -3.025
H -1.377 -1.576 1.968

Bonds of each atom but hydrogen, with their lengths:
C1: C10 1.498, H16 1.083, H17 1.088, H18 1.088
O2: C10 1.356, C11 1.385
C3: C11 1.329, O12 1.363, H25 1.082
O7: C10 1.201
C10: C1 1.498, O2 1.356, O7 1.201
C11: O2 1.385, C3 1.329, H8 1.078
O12: C3 1.363, C22 1.432
C13: H5 1.082, C20 1.331, H26 1.080
O14: C21 1.409, C23 1.403
C20: H4 1.084, C13 1.331, C22 1.494
C21: H9 1.094, O14 1.409, H15 1.095, H19 1.085
C22: H6 1.093, O12 1.432, C20 1.494, C23 1.516
C23: O14 1.403, C22 1.516, H24 1.097, H27 1.096

Double bonds: C3=C11, O7=C10, C13=C20

SMILES: C=C[C@H](COC)O/C=C/OC(C)=O

Atoms in the order of the SMILES: C13, C20, C22, C23, O14, C21, O12, C3, C11, O2, C10, C1, O7

21
C7H9F2NO2
C 0.282 0.842 -0.264
C -0.461 0.689 2.136
H -0.787 0.935 -0.469
C -1.916 0.676 1.792
H -0.226 0.606 3.188
C 0.953 2.092 -0.786
F -2.647 0.551 2.927
C 0.507 0.751 1.225
H 1.543 0.713 1.540
F -2.284 1.860 1.211
C 0.105 -1.463 -0.990
N 0.813 -0.302 -0.956
O -0.945 -1.586 -0.381
H 1.575 -2.269 -2.374
O 1.848 2.072 -1.595
H 0.998 -3.378 -1.119
H 1.595 -0.145 -1.571
H -0.054 -2.973 -2.467
H -2.184 -0.129 1.110
C 0.707 -2.581 -1.799
H 0.579 3.034 -0.357

Bonds of each atom but hydrogen, with their lengths:
C1: H3 1.092, C6 1.512, C8 1.509, N12 1.439
C2: C4 1.495, H5 1.081, C8 1.331
C4: C2 1.495, F7 1.356, F10 1.369, H19 1.089
C6: C1 1.512, O15 1.207, H21 1.101
F7: C4 1.356
C8: C1 1.509, C2 1.331, H9 1.083
F10: C4 1.369
C11: N12 1.360, O13 1.220, C20 1.506
N12: C1 1.439, C11 1.360, H17 1.007
O13: C11 1.220
O15: C6 1.207
C20: C11 1.506, H14 1.087, H16 1.087, H18 1.086

Double bonds: C2=C8, C6=O15, C11=O13

SMILES: CC(=O)N[C@H](C=O)/C=C\C(F)F

Atoms in the order of the SMILES: C20, C11, O13, N12, C1, C6, O15, C8, C2, C4, F10, F7

24
C7H10O6S
H -0.120 -0.865 -4.675
H -3.335 -0.708 3.005
O 1.685 -1.630 -2.610
H -2.407 -0.289 1.534
C -1.440 0.104 3.408
O -1.584 0.315 4.569
C 0.333 0.116 1.791
H 2.482 1.148 -0.701
S 1.131 -0.328 -2.829
O 0.266 -1.060 1.567
H -1.976 -1.714 2.466
O 1.922 0.705 -3.433
O -0.368 0.749 2.764
C -2.356 -0.699 2.538
H 2.085 1.288 1.748
C -0.394 -0.479 -3.695
H -0.857 0.499 -3.779
C 1.739 0.502 -0.227
H 0.714 2.019 0.935
H -1.034 -1.179 -3.168
C 1.246 1.081 1.084
H 2.207 -0.474 -0.090
O -0.548 0.575 -1.002
C 0.609 0.322 -1.198

Bonds of each atom but hydrogen, with their lengths:
O3: S9 1.432
C5: O6 1.189, O13 1.407, C14 1.497
O6: C5 1.189
C7: O10 1.199, O13 1.356, C21 1.505
S9: O3 1.432, O12 1.434, C16 1.760, C24 1.832
O10: C7 1.199
O12: S9 1.434
O13: C5 1.407, C7 1.356
C14: H2 1.085, H4 1.086, C5 1.497, H11 1.086
C16: H1 1.088, S9 1.760, H17 1.085, H20 1.085
C18: H8 1.093, C21 1.516, H22 1.091, C24 1.501
C21: C7 1.505, H15 1.090, C18 1.516, H19 1.089
O23: C24 1.200
C24: S9 1.832, C18 1.501, O23 1.200

Double bonds: O3=S9, C5=O6, C7=O10, S9=O12, O23=C24

SMILES: CC(=O)OC(=O)CCC(=O)S(C)(=O)=O

Atoms in the order of the SMILES: C14, C5, O6, O13, C7, O10, C21, C18, C24, O23, S9, C16, O12, O3

22
C6H12N2O2
C -1.636 -0.315 1.281
H 2.154 2.319 -0.738
H 0.944 -0.562 0.308
C 2.066 1.469 -1.411
H -0.402 -0.676 -2.094
H -1.000 1.548 -1.097
O -1.675 1.215 -0.469
H 0.955 1.124 0.787
O 0.260 -1.306 2.342
C -0.986 0.395 0.343
N 0.747 0.872 -1.275
H -1.377 -2.627 3.609
H 0.684 0.133 -3.231
N -1.796 -1.923 3.032
H 1.338 -1.017 -2.044
H 2.198 1.819 -2.433
C 0.505 0.414 0.093
H -2.772 -1.993 2.821
H -2.709 -0.207 1.343
H 2.868 0.755 -1.182
C 0.587 -0.235 -2.211
C -0.954 -1.204 2.227

Bonds of each atom but hydrogen, with their lengths:
C1: C10 1.344, H19 1.080, C22 1.466
C4: H2 1.088, N11 1.454, H16 1.088, H20 1.098
O7: H6 0.980, C10 1.344
O9: C22 1.224
C10: C1 1.344, O7 1.344, C17 1.512
N11: C4 1.454, C17 1.463, C21 1.458
N14: H12 1.002, H18 1.001, C22 1.369
C17: H3 1.092, H8 1.090, C10 1.512, N11 1.463
C21: H5 1.089, N11 1.458, H13 1.089, H15 1.097
C22: C1 1.466, O9 1.224, N14 1.369

Double bonds: C1=C10, O9=C22

SMILES: CN(C)C/C(O)=C\C(N)=O

Atoms in the order of the SMILES: C21, N11, C4, C17, C10, O7, C1, C22, N14, O9

19
C7H9NO2
H -0.847 0.901 -1.794
C -1.082 -2.326 -0.931
N 1.915 1.863 -0.119
C 0.549 0.428 1.242
H 0.434 -0.075 2.192
H 1.225 2.264 -2.014
C -0.382 0.312 0.230
C -0.146 0.981 -0.976
H -2.480 0.175 0.592
O -1.987 -1.261 -0.712
H -0.075 -1.960 -1.143
C 1.675 1.223 1.010
H -1.043 -2.986 -0.060
H 3.279 1.913 1.652
H -1.450 -2.882 -1.788
C 1.005 1.732 -1.097
H -1.534 -1.142 1.300
C -1.641 -0.499 0.420
O 2.585 1.341 1.998

Bonds of each atom but hydrogen, with their lengths:
C2: O10 1.415, H11 1.092, H13 1.094, H15 1.086
N3: C12 1.320, C16 1.342
C4: H5 1.081, C7 1.380, C12 1.398
C7: C4 1.380, C8 1.399, C18 1.510
C8: H1 1.080, C7 1.399, C16 1.380
O10: C2 1.415, C18 1.408
C12: N3 1.320, C4 1.398, O19 1.348
C16: N3 1.342, H6 1.083, C8 1.380
C18: C7 1.510, H9 1.090, O10 1.408, H17 1.095
O19: C12 1.348, H14 0.964

Aromatic bonds: N3:C12, N3:C16, C4:C7, C4:C12, C7:C8, C8:C16

SMILES: COCc1ccnc(O)c1

Atoms in the order of the SMILES: C2, O10, C18, C7, C8, C16, N3, C12, O19, C4

23
C10H10ClFO
H -1.155 3.113 -1.534
H -2.394 0.361 0.193
Cl 1.030 3.635 -2.294
H -1.939 -0.158 -1.411
H 0.616 3.779 0.002
C 0.488 1.674 -0.428
C -0.572 -1.078 1.527
H -1.116 -0.407 2.178
H 1.107 0.850 -0.110
C 1.115 3.013 -0.587
F 1.697 -3.871 1.760
C 0.831 -2.805 -0.144
H 1.383 -3.489 -0.771
H 0.328 -2.188 3.152
H 2.168 2.999 -0.337
C 0.021 -1.809 -0.678
O -1.665 2.404 -1.123
C -0.813 1.453 -0.656
C -1.533 0.154 -0.447
C 0.919 -2.912 1.232
H -0.058 -1.709 -1.753
C 0.232 -2.067 2.083
C -0.689 -0.937 0.145

Bonds of each atom but hydrogen, with their lengths:
Cl3: C10 1.819
C6: H9 1.079, C10 1.487, C18 1.339
C7: H8 1.082, C22 1.391, C23 1.394
C10: Cl3 1.819, H5 1.088, C6 1.487, H15 1.082
F11: C20 1.343
C12: H13 1.080, C16 1.390, C20 1.383
C16: C12 1.390, H21 1.083, C23 1.393
O17: H1 0.965, C18 1.360
C18: C6 1.339, O17 1.360, C19 1.500
C19: H2 1.093, H4 1.092, C18 1.500, C23 1.501
C20: F11 1.343, C12 1.383, C22 1.382
C22: C7 1.391, H14 1.080, C20 1.382
C23: C7 1.394, C16 1.393, C19 1.501

Double bond: C6=C18
Aromatic bonds: C7:C22, C7:C23, C12:C16, C12:C20, C16:C23, C20:C22

SMILES: O/C(=C\CCl)Cc1ccc(F)cc1

Atoms in the order of the SMILES: O17, C18, C6, C10, Cl3, C19, C23, C16, C12, C20, F11, C22, C7

21
C4H10NO4PS
N -0.316 -0.238 1.172
O 1.511 3.680 -1.446
H 3.157 2.739 0.277
H 0.358 -2.160 0.952
P 1.558 2.280 -1.053
H -3.235 -2.859 -0.280
O 1.905 1.274 -2.201
C 0.025 1.610 -0.363
O 2.584 1.982 0.133
H -0.809 0.439 1.728
C -0.309 -1.614 1.613
S -1.941 -2.378 1.628
C 0.160 0.141 -0.029
H -1.505 -3.033 -0.650
O 0.680 -0.651 -0.813
H 0.061 -1.674 2.633
H -0.268 2.211 0.495
H 1.615 0.371 -1.944
H -0.733 1.719 -1.140
C -2.249 -2.421 -0.146
H -2.248 -1.418 -0.564

Bonds of each atom but hydrogen, with their lengths:
N1: H10 1.005, C11 1.445, C13 1.346
O2: P5 1.455
P5: O2 1.455, O7 1.565, C8 1.810, O9 1.596
O7: P5 1.565, H18 0.983
C8: P5 1.810, C13 1.513, H17 1.088, H19 1.091
O9: H3 0.960, P5 1.596
C11: N1 1.445, H4 1.086, S12 1.802, H16 1.087
S12: C11 1.802, C20 1.801
C13: N1 1.346, C8 1.513, O15 1.230
O15: C13 1.230
C20: H6 1.087, S12 1.801, H14 1.087, H21 1.087

Double bonds: O2=P5, C13=O15

SMILES: CSCNC(=O)CP(=O)(O)O

Atoms in the order of the SMILES: C20, S12, C11, N1, C13, O15, C8, P5, O2, O9, O7